Bond dissociation enthalpies, calculated (gas phase, 298.15 K, some bonds left out, from a machine-learned potential, ±0.6 kcal/mol):

COC(=O)COC=CS(C)=O:

| bond | radicals formed | bond dissociation enthalpy (kcal/mol) |
| --- | --- | --- |
| C-H | COC(=O)CO[C]=CS(C)=O + [H] | 108.7 |
| C-H | COC(=O)COC=[C]S(C)=O + [H] | 107.2 |
| C-H | [CH2]S(=O)C=COCC(=O)OC + [H] | 102.5 |
| C-O | COC(=O)C[O] + [CH]=CS(C)=O | 101.0 |
| C-O | C[O] + CS(=O)C=COC[C]=O | 99.9 |
| C-H | [CH2]OC(=O)COC=CS(C)=O + [H] | 99.8 |
| C-H | COC(=O)[CH]OC=CS(C)=O + [H] | 90.7 |
| C-O | [CH3] + CS(=O)C=COCC([O])=O | 89.4 |
| C-C | CO[C]=O + [CH2]OC=CS(C)=O | 89.3 |
| C-S | [CH]=COCC(=O)OC + C[S]=O | 65.8 |
| C-O | [CH2]C(=O)OC + CS(=O)C=C[O] | 58.5 |
| C-S | COC(=O)COC=C[S]=O + [CH3] | 51.1 |

CCCC=NCCl:

| bond | radicals formed | bond dissociation enthalpy (kcal/mol) |
| --- | --- | --- |
| C-H | [CH2]CCC=NCCl + [H] | 101.4 |
| C-H | C[CH]CC=NCCl + [H] | 98.9 |
| C-H | CCC[C]=NCCl + [H] | 97.5 |
| C-C | [CH2]CC + [CH]=NCCl | 92.0 |
| C-C | [CH3] + [CH2]CC=NCCl | 89.8 |
| C-H | CC[CH]C=NCCl + [H] | 87.6 |
| C-H | CCCC=N[CH]Cl + [H] | 85.7 |
| C-C | [CH2]C + [CH2]C=NCCl | 75.5 |
| C-N | CCCC=[N] + [CH2]Cl | 72.7 |
| C-Cl | [CH2]N=CCCC + [Cl] | 72.3 |

COC1CCN(Br)C1:

| bond | radicals formed | bond dissociation enthalpy (kcal/mol) |
| --- | --- | --- |
| C-H | COC1[CH]CN(Br)C1 + [H] | 99.5 |
| C-H | [CH2]OC1CCN(Br)C1 + [H] | 96.1 |
| C-H | CO[C]1CCN(Br)C1 + [H] | 94.9 |
| C-O | C[O] + BrN1C[CH]CC1 | 84.7 |
| C-O | [CH3] + [O]C1CCN(Br)C1 | 83.4 |
| Br-N | COC1CC[N]C1 + [Br] | 45.9 |

C=CC(OCC=Cc1ccco1)c1cccs1:

| bond | radicals formed | bond dissociation enthalpy (kcal/mol) |
| --- | --- | --- |
| C-C | [CH]=CCOC(C=C)c1cccs1 + [c]1ccco1 | 127.0 |
| C-H | C=CC(OCC=Cc1[c]cco1)c1cccs1 + [H] | 120.0 |
| C-H | C=CC(OCC=Cc1c[c]co1)c1cccs1 + [H] | 120.0 |
| C-H | C=CC(OCC=Cc1cc[c]o1)c1cccs1 + [H] | 119.7 |
| C-H | C=CC(OCC=Cc1ccco1)c1cc[c]s1 + [H] | 117.2 |
| C-H | C=CC(OCC=Cc1ccco1)c1[c]ccs1 + [H] | 115.4 |
| C-H | C=CC(OCC=Cc1ccco1)c1c[c]cs1 + [H] | 115.4 |
| C-H | [CH]=CC(OCC=Cc1ccco1)c1cccs1 + [H] | 111.7 |
| C-H | C=[C]C(OCC=Cc1ccco1)c1cccs1 + [H] | 109.3 |
| C-H | C=CC(OC[C]=Cc1ccco1)c1cccs1 + [H] | 109.3 |
| C-H | C=CC(OCC=[C]c1ccco1)c1cccs1 + [H] | 103.9 |
| C-C | [CH2]OC(C=C)c1cccs1 + [CH]=Cc1ccco1 | 100.4 |
| C-C | C=C[CH]OCC=Cc1ccco1 + [c]1cccs1 | 89.0 |
| C-C | [CH]=C + [CH](OCC=Cc1ccco1)c1cccs1 | 85.1 |
| C-H | C=C[C](OCC=Cc1ccco1)c1cccs1 + [H] | 76.5 |
| C-H | C=CC(O[CH]C=Cc1ccco1)c1cccs1 + [H] | 76.4 |
| C-O | C=CC([O])c1cccs1 + [CH2]C=Cc1ccco1 | 66.9 |
| C-O | C=C[CH]c1cccs1 + [O]CC=Cc1ccco1 | 63.8 |

COc1cccc(NC(=O)CSC)c1:

| bond | radicals formed | bond dissociation enthalpy (kcal/mol) |
| --- | --- | --- |
| C-H | COc1cc[c]c(NC(=O)CSC)c1 + [H] | 114.4 |
| C-H | COc1[c]ccc(NC(=O)CSC)c1 + [H] | 114.1 |
| C-H | COc1[c]c(NC(=O)CSC)ccc1 + [H] | 112.8 |
| C-H | COc1c[c]cc(NC(=O)CSC)c1 + [H] | 112.8 |
| C-N | COc1c[c]ccc1 + CSCC([NH])=O | 112.7 |
| C-O | C[O] + CSCC(=O)Nc1c[c]ccc1 | 102.6 |
| C-H | [CH2]Oc1cccc(NC(=O)CSC)c1 + [H] | 98.0 |
| N-H | COc1cccc([N]C(=O)CSC)c1 + [H] | 97.9 |
| C-H | [CH2]SCC(=O)Nc1cccc(OC)c1 + [H] | 95.1 |
| C-H | COc1cccc(NC(=O)[CH]SC)c1 + [H] | 89.5 |
| C-N | COc1cccc([NH])c1 + CSC[C]=O | 85.8 |
| C-C | COc1cccc(N[C]=O)c1 + [CH2]SC | 81.7 |
| C-S | COc1cccc(NC(=O)C[S])c1 + [CH3] | 74.9 |
| C-S | [CH2]C(=O)Nc1cccc(OC)c1 + C[S] | 70.9 |
| C-O | [CH3] + CSCC(=O)Nc1cccc([O])c1 | 65.9 |

CCOC1(S)CNCC(S(N)(=O)=O)C1(Cc1nnsn1)C(=O)O:

| bond | radicals formed | bond dissociation enthalpy (kcal/mol) |
| --- | --- | --- |
| C-C | [CH2]C1(C(=O)O)C(S(N)(=O)=O)CNCC1(S)OCC + [c]1nnsn1 | 108.7 |
| O-H | CCOC1(S)CNCC(S(N)(=O)=O)C1(Cc1nnsn1)C([O])=O + [H] | 108.7 |
| N-H | CCOC1(S)CNCC(S([NH])(=O)=O)C1(Cc1nnsn1)C(=O)O + [H] | 106.0 |
| C-O | CCOC1(S)CNCC(S(N)(=O)=O)C1([C]=O)Cc1nnsn1 + [OH] | 105.1 |
| C-H | [CH2]COC1(S)CNCC(S(N)(=O)=O)C1(Cc1nnsn1)C(=O)O + [H] | 103.1 |
| N-H | CCOC1(S)C[N]CC(S(N)(=O)=O)C1(Cc1nnsn1)C(=O)O + [H] | 98.1 |
| C-H | C[CH]OC1(S)CNCC(S(N)(=O)=O)C1(Cc1nnsn1)C(=O)O + [H] | 96.9 |
| C-H | CCOC1(S)CNC[C](S(N)(=O)=O)C1(Cc1nnsn1)C(=O)O + [H] | 96.8 |
| C-H | CCOC1(S)CN[CH]C(S(N)(=O)=O)C1(Cc1nnsn1)C(=O)O + [H] | 95.6 |
| C-H | CCOC1(S)[CH]NCC(S(N)(=O)=O)C1(Cc1nnsn1)C(=O)O + [H] | 94.8 |
| C-H | CCOC1(S)CNCC(S(N)(=O)=O)C1([CH]c1nnsn1)C(=O)O + [H] | 92.3 |
| C-C | [CH3] + [CH2]OC1(S)CNCC(S(N)(=O)=O)C1(Cc1nnsn1)C(=O)O | 90.0 |
| S-H | CCOC1([S])CNCC(S(N)(=O)=O)C1(Cc1nnsn1)C(=O)O + [H] | 88.2 |
| C-O | [CH2]C + NS(=O)(=O)C1CNCC([O])(S)C1(Cc1nnsn1)C(=O)O | 82.4 |
| C-C | CCOC1(S)CNCC(S(N)(=O)=O)[C]1Cc1nnsn1 + O=[C]O | 80.8 |
| C-O | CC[O] + NS(=O)(=O)C1CNC[C](S)C1(Cc1nnsn1)C(=O)O | 80.2 |
| N-S | CCOC1(S)CNCC([S](=O)=O)C1(Cc1nnsn1)C(=O)O + [NH2] | 76.9 |
| C-C | CCOC1(S)CNCC(S(N)(=O)=O)[C]1C(=O)O + [CH2]c1nnsn1 | 71.9 |
| C-S | CCOC1(S)CNC[CH]C1(Cc1nnsn1)C(=O)O + N[S](=O)=O | 71.3 |
| C-S | CCO[C]1CNCC(S(N)(=O)=O)C1(Cc1nnsn1)C(=O)O + [SH] | 70.2 |

C(#Cc1nnnn1C#Cc1cnc[nH]1)c1ccccc1:

| bond | radicals formed | bond dissociation enthalpy (kcal/mol) |
| --- | --- | --- |
| C-C | [C]#Cc1ccccc1 + C(#Cn1[c]nnn1)c1cnc[nH]1 | 146.4 |
| C-C | [C]#Cn1nnnc1C#Cc1ccccc1 + [c]1cnc[nH]1 | 146.3 |
| C-C | [C]#Cc1nnnn1C#Cc1cnc[nH]1 + [c]1ccccc1 | 143.8 |
| C-H | C(#Cc1nnnn1C#Cc1[c]nc[nH]1)c1ccccc1 + [H] | 118.2 |
| C-H | C(#Cc1nnnn1C#Cc1cn[c][nH]1)c1ccccc1 + [H] | 117.0 |
| C-H | C(#Cc1nnnn1C#Cc1cnc[nH]1)c1[c]cccc1 + [H] | 114.3 |
| C-H | C(#Cc1nnnn1C#Cc1cnc[nH]1)c1c[c]ccc1 + [H] | 113.2 |
| C-H | C(#Cc1nnnn1C#Cc1cnc[nH]1)c1cc[c]cc1 + [H] | 113.1 |
| C-N | C(#Cc1ccccc1)C1=NN=N[N]1 + [C]#Cc1cnc[nH]1 | 104.6 |
| N-H | C(#Cn1nnnc1C#Cc1ccccc1)C1=CN=C[N]1 + [H] | 93.0 |

CC(=O)Oc1c[nH]c2cc(C3CC3)ccc12:

| bond | radicals formed | bond dissociation enthalpy (kcal/mol) |
| --- | --- | --- |
| C-H | CC(=O)Oc1[c][nH]c2cc(C3CC3)ccc12 + [H] | 120.0 |
| C-H | CC(=O)Oc1c[nH]c2cc(C3CC3)c[c]c12 + [H] | 113.6 |
| C-H | CC(=O)Oc1c[nH]c2[c]c(C3CC3)ccc12 + [H] | 113.5 |
| C-C | CC(=O)Oc1c[nH]c2c[c]ccc12 + [CH]1CC1 | 112.5 |
| C-H | CC(=O)Oc1c[nH]c2cc(C3CC3)[c]cc12 + [H] | 112.5 |
| C-H | CC(=O)Oc1c[nH]c2cc(C3[CH]C3)ccc12 + [H] | 108.0 |
| C-O | CC([O])=O + [c]1c[nH]c2cc(C3CC3)ccc12 | 104.9 |
| C-H | [CH2]C(=O)Oc1c[nH]c2cc(C3CC3)ccc12 + [H] | 97.8 |
| C-H | CC(=O)Oc1c[nH]c2cc([C]3CC3)ccc12 + [H] | 96.8 |
| C-C | [CH3] + O=[C]Oc1c[nH]c2cc(C3CC3)ccc12 | 95.1 |
| N-H | CC(=O)OC1=C[N]c2cc(C3CC3)ccc21 + [H] | 87.5 |
| C-O | C[C]=O + [O]c1c[nH]c2cc(C3CC3)ccc12 | 66.6 |